Heats of reaction (calculated, isolated molecules, 298.15 K, machine-learned potential, ±3 kJ/mol):

reaction	type	reaction enthalpy (kJ/mol)
CCC(C)(C[N+](=O)[O-])C1(N)CC(C)(N)Cc2nonc21 + ClCl (chlorine) → CCC(C)(C[N+](=O)[O-])C1(N)CC(N)(CCl)Cc2nonc21 + Cl (hydrogen chloride)	chlorination of a saturated carbon	-125.7
C=CC(OC(=O)CCc1ccccc1)C(C)(C)C + ClCl (chlorine) → C=CC(OC(=O)CCc1ccccc1)C(C)(C)CCl + Cl (hydrogen chloride)	chlorination of a saturated carbon	-119.5
COC(=N)CCC(=O)O + C (methane) → CCCC(=O)O + COC=N	exchange of groups with methane	32.2
CC(=O)N1CCCO1 + C (methane) → CC (ethane) + O=CN1CCCO1	exchange of groups with methane	38.1
C#Cc1ccn[nH]1 + ClCl (chlorine) → C#Cc1[nH]ncc1Cl + Cl (hydrogen chloride)	chlorination of the aromatic ring	-106.3
FC(F)(F)c1nc(S)cs1 + C (methane) → Cc1nc(S)cs1 + FC(F)F (fluoroform)	exchange of groups with methane	-9.1